**Bonds broken and formed (calculated, gas phase, 298.15 K, bond dissociation enthalpies in kcal/mol, ±0.5 kcal/mol)**

C=CC(SC=CBr)C(F)F + hydrogen sulfide, S -> C=CS + FC(F)CSC=CBr: ΔH 3.3 kcal/mol
  broken: C-C in C=CC(SC=CBr)C(F)F 93.9, S-H in hydrogen sulfide, S 90.9
  formed: C-S in C=CS 86.2, C-H in FC(F)CSC=CBr 95.3

CCCC(=O)OC(C)C + chloromethane, CCl -> CCCC(=O)OC(C)CC + hydrogen chloride, Cl: ΔH -7.5 kcal/mol
  broken: C-H in CCCC(=O)OC(C)C 103.0, C-Cl in chloromethane, CCl 83.6
  formed: C-C in CCCC(=O)OC(C)CC 91.1, H-Cl in hydrogen chloride, Cl 103.0

CC(C)(C)c1cccc(OCC(F)(F)F)c1 + methane, C -> Cc1cccc(OCC(F)(F)F)c1 + isobutane, CC(C)C: ΔH 3.2 kcal/mol
  broken: C-C in CC(C)(C)c1cccc(OCC(F)(F)F)c1 98.7, C-H in methane, C 104.7
  formed: C-C in Cc1cccc(OCC(F)(F)F)c1 103.4, C-H in isobutane, CC(C)C 96.8

CCCCCCCC(F)(F)F + ammonia, N -> NCCCCCCC(F)(F)F + methane, C: ΔH 6.1 kcal/mol
  broken: C-C in CCCCCCCC(F)(F)F 88.9, N-H in ammonia, N 107.2
  formed: C-N in NCCCCCCC(F)(F)F 85.3, C-H in methane, C 104.7

O=CN1CCC(CO)CC1 + ammonia, N -> NCO + O=CN1CCCCC1: ΔH 6.1 kcal/mol
  broken: C-C in O=CN1CCC(CO)CC1 86.3, N-H in ammonia, N 107.2
  formed: C-N in NCO 88.1, C-H in O=CN1CCCCC1 99.3